Geometry, calculated (gas phase, Å, at the energy minimum):

31
C13H17N
H -2.970 -1.912 -3.108
H 2.208 -1.198 3.613
C 2.623 -0.785 2.701
C -2.003 1.526 -1.666
H -1.232 -1.753 -1.380
H 4.419 -0.126 1.759
H -1.731 2.494 -1.263
H 3.032 -0.397 0.175
H -1.635 0.165 1.543
C 3.942 -0.557 2.625
H 1.392 0.506 -1.474
N 1.666 -0.590 1.715
H 0.129 -0.677 3.101
C 2.107 0.075 0.504
C -1.356 0.386 -1.193
H -0.176 1.552 0.119
H 2.333 1.135 0.705
C 0.387 -0.102 2.211
H 0.470 0.953 2.514
C -2.988 1.439 -2.645
H 4.567 -0.828 3.461
H -4.107 0.130 -3.927
H 0.958 -1.090 -0.872
C -1.720 -0.852 -1.729
C -2.703 -0.945 -2.707
H -3.477 2.337 -2.997
C -3.342 0.202 -3.168
C 1.058 -0.040 -0.590
C -0.298 0.490 -0.125
H -0.856 -1.297 0.941
C -0.697 -0.239 1.158
SMILES: C=CN1CCC(c2ccccc2)CC1